# Geometry (calculated, gas phase, Å, at the energy minimum)

## CCc1cc(CC(F)F)c(O)cc1C(=O)CC#N, C13H13F2NO2

Rotational constants (GHz): 0.614, 0.251, 0.198

31
CCc1cc(CC(F)F)c(O)cc1C(=O)CC#N
C -0.0984 -1.3286 3.2707
C -0.8629 -0.3072 2.4304
C -0.3081 -0.1926 1.0346
C 0.7211 0.7173 0.8085
C 1.3406 0.8904 -0.4275
C 2.4846 1.8571 -0.5673
C 2.0717 3.1811 -1.1582
F 3.1191 4.0380 -1.1589
F 1.7074 3.0100 -2.4709
C 0.8761 0.1365 -1.5091
O 1.4159 0.2086 -2.7566
C -0.1597 -0.7656 -1.3207
C -0.7434 -0.9530 -0.0663
C -1.8240 -1.9654 0.0666
O -2.0822 -2.5320 1.1049
C -2.6431 -2.3304 -1.1806
C -3.2102 -1.1657 -1.8535
N -3.6624 -0.2339 -2.3666
H 0.9581 -1.0660 3.3279
H -0.4953 -1.3648 4.2843
H -0.1857 -2.3204 2.8334
H -0.7891 0.6752 2.9002
H -1.9159 -0.5758 2.4040
H 1.0732 1.3092 1.6461
H 2.9116 2.0616 0.4133
H 3.2777 1.4497 -1.1973
H 1.2335 3.6549 -0.6505
H 1.7399 1.0998 -2.9165
H -0.4920 -1.3183 -2.1875
H -2.0171 -2.8786 -1.8858
H -3.4410 -2.9909 -0.8511

## NC(=O)N1CC[C@H](C2CC2)CC1=O, C9H14N2O2

Rotational constants (GHz): 1.934, 0.432, 0.367

27
NC(=O)N1CC[C@H](C2CC2)CC1=O
N -3.0479 2.7601 1.0148
C -2.9243 1.7064 0.1903
O -3.7868 1.3397 -0.5827
N -1.6986 0.9713 0.2645
C -1.6794 -0.1915 -0.6443
C -0.5860 -1.1799 -0.3109
C 0.7521 -0.4729 -0.2134
C 1.9021 -1.4214 -0.0126
C 3.2837 -1.0052 -0.4257
C 2.5464 -2.0601 -1.2076
C 0.6542 0.5220 0.9302
C -0.5947 1.3768 0.9845
O -0.5820 2.3750 1.6916
H -2.2534 3.0621 1.5576
H -3.8834 3.3024 0.9083
H -1.5590 0.1714 -1.6667
H -2.6602 -0.6518 -0.5882
H -0.8021 -1.6796 0.6379
H -0.5675 -1.9457 -1.0869
H 0.9229 0.0721 -1.1496
H 1.8313 -2.0323 0.8799
H 3.3912 -0.0307 -0.8802
H 4.1182 -1.3170 0.1826
H 2.8859 -3.0808 -1.1241
H 2.1657 -1.7854 -2.1809
H 0.6776 -0.0190 1.8812
H 1.4941 1.2142 0.9503

## N#CCCO[SiH2]c1ccc(C#N)cc1, C10H10N2OSi

Rotational constants (GHz): 1.026, 0.346, 0.280

24
N#CCCO[SiH2]c1ccc(C#N)cc1
N 0.8439 -0.9440 -3.1925
C 0.8008 -1.8681 -2.4996
C 0.7276 -3.0066 -1.5849
C 0.5228 -2.5442 -0.1496
O 1.6547 -1.8017 0.2469
Si 1.6088 -0.6055 1.3721
C 0.3493 0.6820 0.9000
C -0.5360 1.1974 1.8541
C -1.4754 2.1623 1.5168
C -1.5459 2.6171 0.1994
C -2.5235 3.6050 -0.1595
N -3.3148 4.4010 -0.4438
C -0.6777 2.1123 -0.7708
C 0.2630 1.1561 -0.4163
H 1.6545 -3.5734 -1.6553
H -0.0943 -3.6532 -1.8913
H -0.3888 -1.9437 -0.0818
H 0.4090 -3.4205 0.4911
H 2.9767 -0.0713 1.4033
H 1.2213 -1.1271 2.7009
H -0.4966 0.8381 2.8745
H -2.1550 2.5564 2.2582
H -0.7455 2.4644 -1.7898
H 0.9212 0.7672 -1.1821